Geometry, calculated (gas phase, Å, at the energy minimum):

23
C6H12N2O2S
H 1.250 -1.799 0.362
H -0.826 -2.073 -0.964
C 1.179 0.320 0.004
H -0.308 2.561 3.639
H 1.175 -3.747 -1.444
C -1.019 2.298 2.864
H -0.788 -1.604 -2.677
H -1.453 3.191 2.423
O -2.188 1.393 0.720
H -0.553 0.751 -2.087
C 1.598 -1.083 -0.398
H 1.526 0.539 1.007
N 1.041 -1.416 -1.706
S 1.645 -2.858 -2.352
H 1.625 1.040 -0.690
H -1.815 1.678 3.268
N -0.268 0.425 -0.039
C -0.419 -1.349 -1.686
C -0.865 0.050 -1.307
H -1.945 0.097 -1.202
O -0.267 1.573 1.889
C -1.006 1.156 0.838
H 2.682 -1.144 -0.461
SMILES: COC(=O)N1CCN(S)CC1

36
C10H16N2O7S
C 3.028 2.099 1.090
C -0.070 -0.101 0.706
O -0.038 -1.449 0.260
H -2.409 -1.510 3.951
O -0.056 0.788 -1.553
C -0.871 0.587 -0.438
H 0.876 0.790 -1.287
N 1.335 0.319 0.797
H -2.544 -0.484 0.214
O 0.685 2.393 1.416
C -1.918 -0.491 -0.676
C -0.604 -2.422 -1.897
S -2.889 0.191 -2.021
H -1.465 -2.635 -2.541
H 3.313 -0.247 0.708
C -0.753 0.027 2.046
O -1.627 1.729 -0.191
H 3.024 3.161 1.308
H -3.409 2.356 -0.945
O 2.495 -0.486 -1.116
H -0.686 0.966 2.580
N -1.404 -0.974 2.481
H 2.153 -1.576 0.606
O 0.379 -1.680 -2.586
C -2.502 1.881 -1.302
C 1.591 1.638 1.121
H 0.043 -0.779 -2.690
H -1.731 -2.550 -0.119
H -0.139 -3.371 -1.636
H 3.622 1.580 1.841
C 2.369 -0.565 0.282
H -2.029 2.460 -2.091
O -1.975 -0.685 3.723
C -1.134 -1.788 -0.624
H 1.859 -1.094 -1.531
H 3.481 1.924 0.115
SMILES: CC(=O)N(CO)[C@]1(/C=N/O)O[C@H](CO)[C@@H]2SCO[C@]21O

36
C10H16N2O7S
C -1.327 -1.636 -1.286
C -1.632 2.024 1.717
O 1.319 1.248 1.351
N 1.869 -0.048 -2.350
C 0.506 -0.123 -0.387
H 3.089 0.016 -3.751
H -2.642 1.770 1.400
H -3.118 -1.034 -1.126
O 3.136 0.286 -2.830
C -1.216 0.610 -2.053
S -1.112 0.863 3.043
H 2.583 0.682 -0.553
H 2.453 -2.662 1.569
O -2.548 -1.594 -0.585
O -2.298 0.374 -2.577
C 1.320 -1.560 2.673
H 0.184 2.222 -1.554
C -0.519 1.916 -2.319
C 1.769 0.246 -1.118
O 0.852 -1.317 0.315
H -1.565 -0.431 1.125
O -0.753 1.881 0.591
H -1.497 -1.897 -2.328
O 2.060 -2.741 2.442
H -1.285 2.676 -2.436
H -1.587 3.044 2.089
C 0.230 -1.415 1.635
H 1.964 -0.681 2.673
H -0.698 -2.378 -0.812
H 0.861 -1.664 3.656
H 0.020 1.810 -3.260
H 1.105 1.574 2.236
N -0.628 -0.360 -1.274
C 0.121 0.808 0.794
H -0.371 -2.325 1.631
C -0.645 -0.184 1.658
SMILES: CC(=O)N(CO)[C@]1(/C=N/O)O[C@@H](CO)[C@H]2SCO[C@@]21O

36
C10H16N2O7S
C 3.329 -0.720 2.098
O 1.445 -2.022 1.426
O -1.891 0.874 -3.026
O 0.074 0.985 -0.962
N 1.661 -0.004 0.431
H 3.253 0.214 2.651
C -1.777 1.937 -2.114
H 3.348 1.187 0.524
H -3.035 -1.724 2.343
H 3.461 -1.552 2.781
C -1.278 1.485 -0.760
C -2.745 -1.478 1.325
H -1.085 0.340 -2.961
H -2.766 2.381 -2.000
H -1.250 2.323 -0.060
H -1.097 2.710 -2.483
H -3.159 -2.199 0.622
C 0.433 -1.391 -1.145
H -1.410 0.814 2.213
H 0.942 1.889 1.703
C 0.359 -0.194 -0.225
C 2.071 -0.985 1.311
H -0.136 -2.234 -3.927
H 4.192 -0.659 1.436
C -0.859 -0.272 0.736
O -1.318 -1.496 1.207
H 2.042 1.792 -0.499
O 1.869 2.100 1.538
H 0.813 -2.324 -0.750
S -3.374 0.202 0.905
H -2.104 -0.445 -0.990
C 2.273 1.309 0.443
O -0.565 0.608 1.788
O 0.190 -2.457 -3.052
N 0.041 -1.262 -2.348
C -1.947 0.269 -0.180
SMILES: CC(=O)N(CO)[C@]1(/C=N/O)O[C@@H](CO)[C@@H]2SCO[C@]21O